Conformers (calculated, isolated molecules, atoms numbered as in the SMILES, hydrogens last, from a machine-learned potential, ±0.4 kJ/mol):

**CO[C@H]1C[C@@H]2CSCN(CO)[C@]21SCn1cccn1**

conformer	shape	relative energy (kJ/mol)
1	C1-O2-C3-C4 84°; C8-N9-C10-O11 -178°; N9-C10-O11-H33 -32°; N9-C12-S13-C14 86°; C12-S13-C14-N15 114°; C4 on C5 equatorial; C10 on N9 equatorial; S13 on C12 axial; C3 on C12 equatorial; hydrogen bond O11-H···O2 2.00 Å	0.00
2	C1-O2-C3-C4 85°; C8-N9-C10-O11 -177°; N9-C10-O11-H33 -35°; N9-C12-S13-C14 94°; C12-S13-C14-N15 93°; C4 on C5 equatorial; C10 on N9 equatorial; S13 on C12 axial; C3 on C12 equatorial; hydrogen bond O11-H···O2 2.06 Å	1.52
3	C1-O2-C3-C4 89°; C8-N9-C10-O11 -138°; N9-C10-O11-H33 56°; N9-C12-S13-C14 54°; C12-S13-C14-N15 -88°; C4 on C5 equatorial; C10 on N9 axial; S13 on C12 axial; C3 on C12 equatorial; hydrogen bond O11-H···N19 2.00 Å	4.91
4	C1-O2-C3-C4 82°; C8-N9-C10-O11 61°; N9-C10-O11-H33 60°; N9-C12-S13-C14 -13°; C12-S13-C14-N15 -94°; hydrogen bond O11-H···O2 1.91 Å	14.08

**CO[C@H]1C[C@@H]2CSCN(CO)[C@@]21SCn1cccn1**

conformer	shape	relative energy (kJ/mol)
1	C1-O2-C3-C4 72°; C8-N9-C10-O11 -71°; N9-C10-O11-H33 -52°; N9-C12-S13-C14 178°; C12-S13-C14-N15 -74°	0.00
2	C1-O2-C3-C4 174°; C8-N9-C10-O11 82°; N9-C10-O11-H33 138°; N9-C12-S13-C14 88°; C12-S13-C14-N15 -116°; hydrogen bond O11-H···N19 1.93 Å	3.32
3	C1-O2-C3-C4 73°; C8-N9-C10-O11 -125°; N9-C10-O11-H33 -78°; N9-C12-S13-C14 -64°; C12-S13-C14-N15 143°	7.91
4	C1-O2-C3-C4 72°; C8-N9-C10-O11 -140°; N9-C10-O11-H33 -89°; N9-C12-S13-C14 -65°; C12-S13-C14-N15 150°	12.15
5	C1-O2-C3-C4 168°; C8-N9-C10-O11 66°; N9-C10-O11-H33 66°; N9-C12-S13-C14 58°; C12-S13-C14-N15 -82°	13.36

**CO[C@H]1C[C@H]2CSN([Si](C)(C)C)[C@H]2[C@H]1NC(C)=O**

conformer	shape	relative energy (kJ/mol)
1	C1-O2-C3-C4 83°; S7-N8-Si9-C10 60°; C13-C14-N15-C16 -70°; C14-N15-C16-C17 169°	0.00
2	C1-O2-C3-C4 71°; S7-N8-Si9-C10 -56°; C13-C14-N15-C16 -81°; C14-N15-C16-C17 173°	2.64
3	C1-O2-C3-C4 74°; S7-N8-Si9-C10 -68°; C13-C14-N15-C16 -90°; C14-N15-C16-C17 179°	4.75
4	C1-O2-C3-C4 175°; S7-N8-Si9-C10 73°; C13-C14-N15-C16 -96°; C14-N15-C16-C17 -179°	20.69

**CO[C@H]1C[C@H]2N([Si](C)(C)C)CC[C@@]2(NN)C1**

conformer	shape	relative energy (kJ/mol)
1	C1-O2-C3-C4 71°; C5-N6-Si7-C8 -70°; C12-C13-N14-N15 -179°; C13-N14-N15-H38 -89°	0.00
2	C1-O2-C3-C4 174°; C5-N6-Si7-C8 166°; C12-C13-N14-N15 59°; C13-N14-N15-H38 -90°	2.34
3	C1-O2-C3-C4 171°; C5-N6-Si7-C8 59°; C12-C13-N14-N15 -47°; C13-N14-N15-H38 33°	4.10
4	C1-O2-C3-C4 70°; C5-N6-Si7-C8 -62°; C12-C13-N14-N15 -47°; C13-N14-N15-H38 33°	4.14
5	C1-O2-C3-C4 174°; C5-N6-Si7-C8 -33°; C12-C13-N14-N15 60°; C13-N14-N15-H38 -86°	4.84

**CO[C@H]1C[C@@H]2N([Si](C)(C)C)CC[C@]2(NN)C1**

conformer	shape	relative energy (kJ/mol)
1	C1-O2-C3-C4 168°; C5-N6-Si7-C8 -155°; C12-C13-N14-N15 66°; C13-N14-N15-H38 94°	0.00
2	C1-O2-C3-C4 71°; C5-N6-Si7-C8 -171°; C12-C13-N14-N15 -71°; C13-N14-N15-H38 87°	4.34
3	C1-O2-C3-C4 173°; C5-N6-Si7-C8 67°; C12-C13-N14-N15 177°; C13-N14-N15-H38 31°	6.83
4	C1-O2-C3-C4 75°; C5-N6-Si7-C8 -111°; C12-C13-N14-N15 -72°; C13-N14-N15-H38 -91°	7.35
5	C1-O2-C3-C4 171°; C5-N6-Si7-C8 -89°; C12-C13-N14-N15 -78°; C13-N14-N15-H38 -31°	9.38

**CO[C@H]1C[C@H]2NCN[C@](NN)(C(F)(F)F)[C@@H]2N1**

conformer	shape	relative energy (kJ/mol)
1	C1-O2-C3-C4 171°; N8-C9-N10-N11 48°; C9-N10-N11-H30 90°; N8-C9-C12-F13 175°; C4 on C5 equatorial; N10 on C9 equatorial; C12 on C9 axial; N17 on C16 equatorial; hydrogen bond N11-H···N8 2.30 Å	0.00
2	C1-O2-C3-C4 75°; N8-C9-N10-N11 51°; C9-N10-N11-H30 136°; N8-C9-C12-F13 -61°; C4 on C5 equatorial; N10 on C9 equatorial; C12 on C9 axial; N17 on C16 equatorial	7.55
3	C1-O2-C3-C4 171°; N8-C9-N10-N11 50°; C9-N10-N11-H30 138°; N8-C9-C12-F13 56°; C4 on C5 equatorial; N10 on C9 equatorial; C12 on C9 axial; N17 on C16 equatorial	12.40
4	C1-O2-C3-C4 74°; N8-C9-N10-N11 -63°; C9-N10-N11-H30 -38°; N8-C9-C12-F13 47°; C4 on C5 equatorial; N10 on C9 equatorial; C12 on C9 axial; N17 on C16 equatorial	12.70
5	C1-O2-C3-C4 74°; N8-C9-N10-N11 -51°; C9-N10-N11-H30 81°; N8-C9-C12-F13 169°; C4 on C5 equatorial; N10 on C9 equatorial; C12 on C9 axial; N17 on C16 equatorial	16.57